Effects of one substituent, computed (gas phase, 298.15 K, machine-learned potential, ±1.9 kJ/mol)

**Bond dissociation enthalpy**

substituent	molecule	product	bond dissociation enthalpy (kJ/mol)
aminomethyl	NCc1ccc(C(=O)O)cc1	NCc1c[c]c(C(=O)O)cc1 + [H]	474.9
methoxy	COc1ccc(C(=O)O)cc1	COc1c[c]c(C(=O)O)cc1 + [H]	475.2
benzyl	O=C(O)c1ccc(Cc2ccccc2)cc1	O=C(O)c1[c]cc(Cc2ccccc2)cc1 + [H]	475.4
ethyl	CCc1ccc(C(=O)O)cc1	CCc1c[c]c(C(=O)O)cc1 + [H]	475.5
methyl	Cc1ccc(C(=O)O)cc1	Cc1c[c]c(C(=O)O)cc1 + [H]	475.6
vinyl	C=Cc1ccc(C(=O)O)cc1	C=Cc1c[c]c(C(=O)O)cc1 + [H]	476.1
H	benzoic acid, O=C(O)c1ccccc1	O=C(O)c1[c]cccc1 + [H]	476.2
acetyl	CC(=O)c1ccc(C(=O)O)cc1	CC(=O)c1c[c]c(C(=O)O)cc1 + [H]	476.5
acetoxy	CC(=O)Oc1ccc(C(=O)O)cc1	CC(=O)Oc1c[c]c(C(=O)O)cc1 + [H]	477.0
methoxycarbonyl	COC(=O)c1ccc(C(=O)O)cc1	COC(=O)c1c[c]c(C(=O)O)cc1 + [H]	477.5
methylsulfonyl	CS(=O)(=O)c1ccc(C(=O)O)cc1	CS(=O)(=O)c1c[c]c(C(=O)O)cc1 + [H]	478.4
bromo	O=C(O)c1ccc(Br)cc1	O=C(O)c1[c]cc(Br)cc1 + [H]	481.5

substituent,molecule,product,bond dissociation enthalpy (kJ/mol)
cyclopropyl,C#CCC(CC=O)C1CC1,C#CCC([CH]C=O)C1CC1 + [H],382.1
H,C#CCCCC=O,C#CCC[CH]C=O + [H],383.3
methyl,C#CCC(C)CC=O,C#CCC(C)[CH]C=O + [H],385.5
acetyl,C#CCC(CC=O)C(C)=O,C#CCC([CH]C=O)C(C)=O + [H],385.5
difluoromethyl,C#CCC(CC=O)C(F)F,C#CCC([CH]C=O)C(F)F + [H],387.3
trifluoromethoxy,C#CCC(CC=O)OC(F)(F)F,C#CCC([CH]C=O)OC(F)(F)F + [H],388.1
cyanomethyl,C#CCC(CC#N)CC=O,C#CCC([CH]C=O)CC#N + [H],388.4
hydroxy,C#CCC(O)CC=O,C#CCC(O)[CH]C=O + [H],389.3

**Deprotonation enthalpy**

substituent,molecule,product,deprotonation enthalpy (kJ/mol)
carbamoyl,CNS(=O)(=O)CC(N)=O,C[N-]S(=O)(=O)CC(N)=O,1405.0
trifluoromethyl,CNS(=O)(=O)CC(F)(F)F,C[N-]S(=O)(=O)CC(F)(F)F,1414.4
hydroxymethyl,CNS(=O)(=O)CCO,C[N-]S(=O)(=O)CCO,1418.8
acetyl,CNS(=O)(=O)CC(C)=O,C[N-]S(=O)(=O)CC(C)=O,1428.3
hydroxy,CNS(=O)(=O)CO,C[N-]S(=O)(=O)CO,1431.2
acetoxy,CNS(=O)(=O)COC(C)=O,C[N-]S(=O)(=O)COC(C)=O,1431.3
ethynyl,C#CCS(=O)(=O)NC,C#CCS(=O)(=O)[N-]C,1441.3
methoxycarbonyl,CNS(=O)(=O)CC(=O)OC,C[N-]S(=O)(=O)CC(=O)OC,1441.7
aminomethyl,CNS(=O)(=O)CCN,C[N-]S(=O)(=O)CCN,1447.1
phenyl,CNS(=O)(=O)Cc1ccccc1,C[N-]S(=O)(=O)Cc1ccccc1,1448.1
vinyl,C=CCS(=O)(=O)NC,C=CCS(=O)(=O)[N-]C,1452.2
cyclopropyl,CNS(=O)(=O)CC1CC1,C[N-]S(=O)(=O)CC1CC1,1456.6